# Conformers of CC(=O)O/C=C\C=C\O (computed, isolated molecules, atoms numbered as in the SMILES, hydrogens last, ±0.4 kJ/mol)

conformer	shape	relative energy (kJ/mol)
1	C1-C2-O4-C5 -180°; C2-O4-C5-C6 -180°; C5-C6-C7-C8 180°; C7-C8-O9-H17 0°	0.00
2	C1-C2-O4-C5 180°; C2-O4-C5-C6 180°; C5-C6-C7-C8 -180°; C7-C8-O9-H17 -180°	4.54
3	C1-C2-O4-C5 -179°; C2-O4-C5-C6 -177°; C5-C6-C7-C8 -2°; C7-C8-O9-H17 0°	9.57
4	C1-C2-O4-C5 -179°; C2-O4-C5-C6 -179°; C5-C6-C7-C8 -2°; C7-C8-O9-H17 -1°	11.13
5	C1-C2-O4-C5 -180°; C2-O4-C5-C6 -178°; C5-C6-C7-C8 -3°; C7-C8-O9-H17 180°	13.94